Vibrations (calculated, gas phase, harmonic)

C=Cc1nc2ccc(F)cc2[nH]1, C9H7FN2

Vibrational wavenumbers, cm⁻¹: 62, 111, 161, 215, 272, 332, 384, 396, 424, 444, 466, 530, 586, 623, 625, 682, 763, 777, 787, 827, 847, 858, 922, 960, 976, 1001, 1018, 1042, 1124, 1164, 1244, 1248, 1297, 1305, 1333, 1372, 1443, 1454, 1486, 1530, 1563, 1642, 1671, 1698, 3152, 3204, 3209, 3218, 3223, 3248, 3683
Zero-point energy: 374.4 kJ/mol
Entropy at 298.15 K (vibrations below 60 cm^-1 counted as 60): 399.4 J/(mol K)
Rotational constants (GHz): 3.009, 0.532, 0.452

C=Cc1nc2ccc(N(C)C)cc2[nH]1, C11H13N3

Vibrational wavenumbers, cm⁻¹: 27, 66, 86, 132, 157, 163, 223, 251, 269, 285, 346, 388, 397, 416, 447, 468, 517, 543, 587, 622, 644, 682, 750, 762, 772, 815, 820, 861, 911, 931, 956, 984, 1004, 1018, 1042, 1083, 1130, 1150, 1157, 1175, 1223, 1257, 1271, 1302, 1306, 1325, 1375, 1381, 1441, 1446, 1455, 1483, 1491, 1498, 1507, 1515, 1532, 1540, 1564, 1625, 1671, 1697, 2968, 2989, 3086, 3100, 3133, 3142, 3151, 3200, 3202, 3222, 3230, 3247, 3681
Zero-point energy: 587.9 kJ/mol
Entropy at 298.15 K (vibrations below 60 cm^-1 counted as 60): 466.8 J/(mol K)
Rotational constants (GHz): 2.047, 0.353, 0.304

C=Cc1nc2ccc(OC(C)=O)cc2[nH]1, C11H10N2O2

Vibrational wavenumbers, cm⁻¹: 30, 52, 61, 79, 87, 139, 172, 231, 281, 295, 329, 387, 420, 426, 445, 480, 537, 585, 594, 615, 621, 678, 684, 766, 777, 797, 833, 851, 864, 922, 927, 961, 974, 1002, 1018, 1031, 1043, 1070, 1131, 1166, 1238, 1249, 1255, 1301, 1305, 1332, 1375, 1409, 1442, 1454, 1480, 1486, 1487, 1525, 1560, 1639, 1669, 1697, 1819, 3067, 3142, 3152, 3184, 3203, 3204, 3218, 3228, 3248, 3682
Zero-point energy: 504.9 kJ/mol
Entropy at 298.15 K (vibrations below 60 cm^-1 counted as 60): 486.0 J/(mol K)
Rotational constants (GHz): 1.709, 0.293, 0.257

C=Cc1nc2ccc(OC)cc2[nH]1, C10H10N2O

Vibrational wavenumbers, cm⁻¹: 63, 81, 119, 143, 209, 243, 254, 286, 346, 385, 422, 444, 450, 480, 553, 587, 616, 636, 682, 764, 773, 782, 818, 832, 864, 914, 966, 968, 1001, 1018, 1042, 1076, 1131, 1183, 1189, 1224, 1254, 1258, 1302, 1305, 1351, 1378, 1441, 1451, 1478, 1495, 1506, 1518, 1533, 1562, 1633, 1669, 1696, 3016, 3082, 3151, 3158, 3201, 3202, 3216, 3220, 3247, 3682
Zero-point energy: 481.8 kJ/mol
Entropy at 298.15 K (vibrations below 60 cm^-1 counted as 60): 433.6 J/(mol K)
Rotational constants (GHz): 2.212, 0.439, 0.367